Computed reaction energies (gas phase, 298.15 K, ±0.7 kcal/mol):

reaction: reaction enthalpy (kcal/mol); ΔG (kcal/mol); log10 K
CC(=O)NC1CCC(N)C1 + O (water) → CC(=O)O (acetic acid) + NC1CCC(N)C1: 8.4; 6.9; -5.1
CC(=O)NC1CCC(N)C1 + C (methane) → CC (ethane) + NC1CCC(NC=O)C1: 10.5; 10.0; -7.3
CC(=O)NC1CCC(NC(C)=O)C1 + C (methane) → CC (ethane) + CC(=O)NC1CCC(NC=O)C1: 12.7; 11.5; -8.4
CC(=O)NC1CCC(NC(C)=O)C1 + ClCl (chlorine) → CC(=O)NC1CCC(NC(C)=O)C1Cl + Cl (hydrogen chloride): -29.7; -29.3; 21.5
CC(=O)OC1CCC(C(C)=O)C1 + C (methane) → CC (ethane) + CC(=O)OC1CCC(C=O)C1: 9.8; 8.9; -6.5
CC(=O)OC1CCC(C(C)=O)C1 + O (water) → CC(=O)C1CCC(O)C1 + CC(=O)O (acetic acid): 2.9; 1.3; -1.0